A relaxed molecule, computed positions (Å). Atoms in the order of the SMILES, hydrogens last

C=C(C)[C@@H](CC(N)=O)OC(C)=O

Double bonds: C1=C2, C6=O8, C10=O12

atom x y z
C1 0.084 -2.593 0.844
C2 0.697 -1.418 0.699
C3 2.126 -1.201 1.102
C4 0.033 -0.257 0.008
C5 -1.486 -0.347 -0.142
C6 -1.886 -0.992 -1.455
N7 -1.636 -0.212 -2.537
O8 -2.383 -2.101 -1.528
O9 0.377 0.939 0.752
C10 0.299 2.081 0.055
C11 0.678 3.260 0.896
O12 -0.046 2.136 -1.104
H13 0.615 -3.430 1.277
H14 -0.931 -2.768 0.515
H15 2.559 -2.122 1.483
H16 2.721 -0.865 0.251
H17 2.203 -0.432 1.870
H18 0.488 -0.142 -0.979
H19 -1.889 0.664 -0.128
H20 -1.928 -0.908 0.676
H21 -1.815 -0.588 -3.450
H22 -1.176 0.677 -2.434
H23 -0.033 3.360 1.716
H24 0.670 4.157 0.288
H25 1.663 3.102 1.330